## Computed reaction thermochemistry (gas phase, 298.15 K, machine-learned potential, ±0.9 kcal/mol)

reaction                                                                                         type                                                            reaction enthalpy (kcal/mol)  Gibbs energy of reaction (kcal/mol)
NCc1cc2c(O)cccc2cc1[N+](=O)[O-] + O (water) → NCc1ccc2cccc(O)c2c1 + O[N+](=O)[O-] (nitric acid)  reverse of the nitration of the aromatic ring with nitric acid  28.7                          26.8